**Calculated conformers of CC(=O)O[C@H](O)[C@H](O)CC(C)C (isolated molecules, atoms numbered as in the SMILES, hydrogens last, machine-learned potential, ±0.1 kcal/mol)**

conformer: shape | energy above the lowest (kcal/mol)
- 1: C1-C2-O4-C5 -168°; C2-O4-C5-O6 63°; O4-C5-O6-H17 -104°; O4-C5-C7-O8 92°; C5-C7-O8-H19 -62°; hydrogen bond O6-H···O8 2.03 Å; hydrogen bond O8-H···O3 1.84 Å | 0.00
- 2: C1-C2-O4-C5 -168°; C2-O4-C5-O6 63°; O4-C5-O6-H17 -103°; O4-C5-C7-O8 92°; C5-C7-O8-H19 -63°; hydrogen bond O6-H···O8 2.02 Å; hydrogen bond O8-H···O3 1.85 Å | 0.25
- 3: C1-C2-O4-C5 -179°; C2-O4-C5-O6 -64°; O4-C5-O6-H17 68°; O4-C5-C7-O8 68°; C5-C7-O8-H19 45°; hydrogen bond O6-H···O3 2.09 Å; hydrogen bond O8-H···O6 2.19 Å | 0.69
- 4: C1-C2-O4-C5 -168°; C2-O4-C5-O6 64°; O4-C5-O6-H17 -105°; O4-C5-C7-O8 93°; C5-C7-O8-H19 -64°; hydrogen bond O6-H···O8 2.01 Å; hydrogen bond O8-H···O3 1.84 Å | 1.58
- 5: C1-C2-O4-C5 -177°; C2-O4-C5-O6 -65°; O4-C5-O6-H17 68°; O4-C5-C7-O8 65°; C5-C7-O8-H19 44°; hydrogen bond O6-H···O3 2.10 Å; hydrogen bond O8-H···O6 2.20 Å | 1.85